Conformers, computed (isolated molecules, atoms numbered as in the SMILES, hydrogens last, from a machine-learned potential, ±0.004 eV)

O=C(O)c1ccc(-c2ccc(Cl)cc2)s1:

conformer	shape	relative energy (eV)
1	O1-C2-O3-H16 0°; O1-C2-C4-C5 180°; C6-C7-C8-C9 28°	0.000
2	O1-C2-O3-H16 0°; O1-C2-C4-C5 1°; C6-C7-C8-C9 0°	0.017
3	O1-C2-O3-H16 178°; O1-C2-C4-C5 177°; C6-C7-C8-C9 -151°	0.241
4	O1-C2-O3-H16 -176°; O1-C2-C4-C5 7°; C6-C7-C8-C9 29°	0.267

O=C(O)c1ccc(C(=O)O)s1:

conformer	shape	relative energy (eV)
1	O1-C2-O3-H12 0°; O1-C2-C4-C5 1°; C6-C7-C8-O9 1°; C7-C8-O10-H15 180°	0.000
2	O1-C2-O3-H12 0°; O1-C2-C4-C5 180°; C6-C7-C8-O9 0°; C7-C8-O10-H15 -180°	0.001
3	O1-C2-O3-H12 0°; O1-C2-C4-C5 179°; C6-C7-C8-O9 179°; C7-C8-O10-H15 180°	0.007
4	O1-C2-O3-H12 180°; O1-C2-C4-C5 180°; C6-C7-C8-O9 1°; C7-C8-O10-H15 -180°	0.251
5	O1-C2-O3-H12 180°; O1-C2-C4-C5 179°; C6-C7-C8-O9 179°; C7-C8-O10-H15 180°	0.260

O=C(O)c1ccc(CCO)s1:

conformer	shape	relative energy (eV)
1	O1-C2-O3-H12 0°; O1-C2-C4-C5 180°; C6-C7-C8-C9 92°; C7-C8-C9-O10 -62°; C8-C9-O10-H19 60°	0.000
2	O1-C2-O3-H12 0°; O1-C2-C4-C5 1°; C6-C7-C8-C9 -91°; C7-C8-C9-O10 62°; C8-C9-O10-H19 -61°	0.003
3	O1-C2-O3-H12 0°; O1-C2-C4-C5 179°; C6-C7-C8-C9 96°; C7-C8-C9-O10 -179°; C8-C9-O10-H19 -180°	0.053
4	O1-C2-O3-H12 0°; O1-C2-C4-C5 -1°; C6-C7-C8-C9 92°; C7-C8-C9-O10 -179°; C8-C9-O10-H19 -179°	0.056

O=C(O)c1ccc(Oc2ccccc2)s1:

conformer	shape	relative energy (eV)
1	O1-C2-O3-H16 0°; O1-C2-C4-C5 179°; C6-C7-O8-C9 -161°; C7-O8-C9-C10 62°	0.000
2	O1-C2-O3-H16 0°; O1-C2-C4-C5 -180°; C6-C7-O8-C9 4°; C7-O8-C9-C10 82°	0.002
3	O1-C2-O3-H16 0°; O1-C2-C4-C5 -1°; C6-C7-O8-C9 -160°; C7-O8-C9-C10 -122°	0.007
4	O1-C2-O3-H16 0°; O1-C2-C4-C5 2°; C6-C7-O8-C9 -63°; C7-O8-C9-C10 -23°	0.014
5	O1-C2-O3-H16 0°; O1-C2-C4-C5 -180°; C6-C7-O8-C9 179°; C7-O8-C9-C10 -179°	0.158

O=Cc1ccc(C=O)s1:

conformer	shape	relative energy (eV)
1	O1-C2-C3-C4 180°; C5-C6-C7-O8 180°	0.000
2	O1-C2-C3-C4 180°; C5-C6-C7-O8 0°	0.029
3	O1-C2-C3-C4 0°; C5-C6-C7-O8 0°	0.075

O=Cc1ccc(CC(=O)O)s1:

conformer	shape	relative energy (eV)
1	O1-C2-C3-C4 179°; C5-C6-C7-C8 64°; C6-C7-C8-O9 -15°; C7-C8-O10-H17 178°	0.000
2	O1-C2-C3-C4 179°; C5-C6-C7-C8 86°; C6-C7-C8-O9 102°; C7-C8-O10-H17 178°	0.008
3	O1-C2-C3-C4 -180°; C5-C6-C7-C8 84°; C6-C7-C8-O9 -55°; C7-C8-O10-H17 180°	0.014
4	O1-C2-C3-C4 -1°; C5-C6-C7-C8 -104°; C6-C7-C8-O9 -8°; C7-C8-O10-H17 179°	0.045
5	O1-C2-C3-C4 0°; C5-C6-C7-C8 92°; C6-C7-C8-O9 100°; C7-C8-O10-H17 177°	0.054